# Enthalpies of isomers (calculated, isolated molecules, 298.15 K)

## C11H23N3O4S (±1.2 kJ/mol)

| isomer | ΔH relative to the lowest isomer listed (kJ/mol) |
| --- | --- |
| CN(C)[C@]1([C@H](O)S(C)(=O)=O)C[C@@H]2[C@@H]1CNC[C@@H]2NO | 36 |
| CN(C)[C@]1([C@H](O)S(C)(=O)=O)C[C@H]2[C@H](NO)CNC[C@H]21 | 0 |
| CN(C)[C@]1([C@H](O)S(C)(=O)=O)C[C@H]2[C@@H]1CNC[C@@H]2NO | 5 |
| CN(C)[C@]1([C@H](O)S(C)(=O)=O)C[C@H]2[C@H](NO)CNC[C@@H]21 | 34 |

## C13H18N4O4S2 (±4 kJ/mol)

| isomer | ΔH relative to the lowest isomer listed (kJ/mol) |
| --- | --- |
| CSc1ncc([C@H](CO)O[C@@H](C)COc2ncsn2)c(CO)n1 | 144 |
| O=S(=O)(Nc1cnnnc1)[C@H]1COC[C@@H]2CS[C@H]3CCCO[C@]213 | 316 |
| COC(=O)[C@H]1CO[C@H]2[C@]3(OC)SNC[C@@H]3[C@]21CCc1nnsn1 | 284 |
| C#C[C@]1(O)C[C@]1(CS(N)(=O)=O)[C@H](S)C[C@]1(NC(C)=O)N[C@H]1C#N | 383 |
| C=C[C@H]1CC[C@H](S(N)(=O)=O)C[C@@H]1N(C(N)=O)C(=O)c1nccs1 | 0 |

## C9H15FO (±0.9 kJ/mol)

| isomer | ΔH relative to the lowest isomer listed (kJ/mol) |
| --- | --- |
| CC[C@H]1OCC[C@@H]2CC[C@]21F | 48 |
| CC[C@H]1OCC[C@H]2CC[C@@]21F | 42 |
| CC[C@H]1OCC[C@@H]2CC[C@@]21F | 0 |
| CC[C@H]1OCC[C@H]2CC[C@]21F | 4 |

## C5H4F2O (±0.8 kJ/mol)

| isomer | ΔH relative to the lowest isomer listed (kJ/mol) |
| --- | --- |
| O=C=C/C=C/C(F)F | 0 |
| O=C=C/C=C\C(F)F | 8 |